# Bonds broken and formed, computed (gas phase, 298.15 K, bond dissociation enthalpies in kJ/mol, ±2 kJ/mol)

COCC(O)CC(=O)O + Br -> O=C(O)CBr + COCCO
Broken: C-C in COCC(O)CC(=O)O 352, Br-H in Br 365
Formed: C-Br in O=C(O)CBr 260, C-H in COCCO 398
ΔH = 717 - 658 = 59 kJ/mol